Geometry, calculated (gas phase, Å, at the energy minimum):

22
C6H14ClN
Cl -2.02 3.09 -1.19
C -0.26 2.80 -0.72
H 0.31 3.40 -1.42
H -0.83 -1.18 2.19
H 2.14 -0.02 0.23
C 0.12 -0.81 0.28
C 1.53 -0.66 0.86
C -0.73 -1.66 1.21
H 0.57 -2.50 -0.98
H -0.19 3.20 0.29
H 1.49 -0.22 1.86
H -1.59 0.43 -0.14
C 0.20 -1.48 -1.09
H 0.88 -0.96 -1.76
N 0.15 1.46 -0.76
H -0.78 -1.53 -1.56
H 0.13 1.10 -1.70
H -1.74 -1.80 0.80
H -0.56 1.05 1.14
H -0.29 -2.64 1.36
H 2.01 -1.63 0.94
C -0.55 0.56 0.16
SMILES: CC(C)(C)CNCCl

22
C6H14FN
H 2.16 -0.94 1.19
C -0.44 2.23 -1.81
H -2.04 -0.28 0.51
H -1.51 -1.38 1.80
H -0.71 -1.75 -1.09
H 0.97 -1.69 2.25
N -0.49 0.93 -1.28
H -1.26 0.36 1.96
F 0.82 2.54 -2.39
C -1.26 -0.47 1.25
H 1.48 0.58 -0.57
C 0.45 0.66 -0.20
H -1.17 2.35 -2.60
H -0.06 -2.74 0.22
H 1.23 0.05 2.32
H -0.43 0.24 -2.01
H -0.59 2.96 -1.02
C 1.18 -0.81 1.65
H 1.05 -1.91 -0.88
H 0.41 1.51 0.48
C 0.10 -0.61 0.58
C 0.10 -1.82 -0.35
SMILES: CC(C)(C)CNCF

19
C5H12BrN
H 1.24 0.12 -1.21
H 0.65 1.57 3.14
H -1.19 -1.69 -1.62
H -0.04 -1.24 -2.87
H -0.46 1.95 -0.93
C -0.15 -1.39 -1.80
C 0.18 -0.12 -1.03
C -0.68 1.04 -1.50
H -0.77 0.50 2.85
C 0.02 -0.37 0.46
H -0.51 1.25 -2.55
H -1.03 -0.52 0.70
Br 1.22 -0.83 3.58
H -1.73 0.80 -1.36
H 0.55 -1.29 0.75
N 0.49 0.76 1.25
C 0.27 0.70 2.62
H 0.49 -2.22 -1.51
H 1.45 0.99 1.03
SMILES: CC(C)CNCBr

23
C6H15NO
H 2.33 -1.10 0.57
H -2.45 0.90 -2.76
H -2.08 -0.94 0.46
H -1.09 -0.17 -3.11
H -0.02 -0.88 1.00
C -2.10 -0.78 -0.61
H 1.54 -1.13 2.93
C 1.89 -0.20 1.02
H -1.76 -1.69 -1.11
H -1.56 1.28 -0.46
N 0.47 -0.04 0.70
H 0.81 1.05 -1.02
C -1.24 0.40 -1.03
H -0.81 1.54 -2.83
H -3.14 -0.62 -0.90
H 0.71 1.13 2.61
C 2.04 -0.24 2.53
O 1.51 0.93 3.12
C 0.23 0.17 -0.72
H 0.60 -0.67 -1.32
H 3.09 -0.29 2.81
C -1.41 0.69 -2.52
H 2.42 0.67 0.63
SMILES: CC(C)CNCCO

19
C5H12FN
C 0.69 -2.05 -1.68
H 0.95 -1.35 -2.47
H 0.13 -2.89 -2.08
H -2.07 0.31 -0.53
C -1.55 1.09 0.03
H -0.77 -0.17 1.56
H 0.91 0.42 -0.90
H -0.38 -2.04 0.02
H -2.27 1.58 0.69
H 1.48 -0.51 0.49
H -1.20 1.84 -0.69
H 1.19 1.24 2.14
H -0.30 2.19 2.21
N -0.06 -1.39 -0.69
C 0.36 1.64 1.55
C 0.58 -0.23 -0.08
H 0.78 2.36 0.83
F 1.91 -2.57 -1.21
C -0.38 0.53 0.82
SMILES: CC(C)CNCF

21
C5H14N2
H -0.61 2.71 -0.38
C -1.08 -1.88 -0.47
N 1.41 2.85 -0.70
H -2.04 -1.56 -0.07
H -1.04 -2.97 -0.42
C 0.00 0.26 0.30
H 1.62 2.71 0.27
H -1.05 -1.61 -1.53
C 0.13 2.27 -1.05
H 0.14 -2.86 1.78
H 1.01 -1.55 -0.16
N 0.10 0.81 -1.04
H -0.87 -1.49 2.25
H 2.14 2.39 -1.23
H -0.68 0.50 -1.59
H -0.12 2.59 -2.07
C 0.07 -1.26 0.31
H -0.92 0.58 0.82
C 0.06 -1.77 1.75
H 0.84 0.64 0.89
H 0.89 -1.35 2.32
SMILES: CC(C)CNCN